**Isomers, computed (isolated molecules, 298.15 K)**

C17H22O (±0.012 eV):

| isomer | enthalpy above the lowest of these (eV) |
| --- | --- |
| C=C[C@@H](OC/C=C/Cc1ccccc1)C1CCC1 | 0.000 |
| C=C[C@@H](OC/C=C\Cc1ccccc1)C1CCC1 | 0.003 |

C12H11NO5 (±0.012 eV):

| isomer | enthalpy above the lowest of these (eV) |
| --- | --- |
| O=C(O)C/C=C/C(=O)Cc1ccc([N+](=O)[O-])cc1 | 0.000 |
| O=C(O)C/C=C\C(=O)Cc1ccc([N+](=O)[O-])cc1 | 0.046 |

C9H10ClN (±0.02 eV):

| isomer | enthalpy above the lowest of these (eV) |
| --- | --- |
| Cl/C=N\CCc1ccccc1 | 0.000 |
| C/C=N/Cc1ccc(Cl)cc1 | 0.061 |
| ClC/C=N/Cc1ccccc1 | 0.210 |

C11H9FO2S (±0.03 eV):

| isomer | enthalpy above the lowest of these (eV) |
| --- | --- |
| CS(=O)(=O)c1ccc2cccc(F)c2c1 | 0.000 |
| CS(=O)(=O)c1cccc2ccc(F)cc12 | 0.038 |
| C[S@@](=O)c1ccc(-c2ccc(F)cc2)o1 | 1.399 |

C15H16 (±0.03 eV):

| isomer | enthalpy above the lowest of these (eV) |
| --- | --- |
| CCc1ccc(-c2ccc(C)cc2)cc1 | 0.000 |
| CC(C)c1cccc(-c2ccccc2)c1 | 0.053 |
| CCc1ccc(Cc2ccccc2)cc1 | 0.192 |
| C=Cc1ccc2cccc(C(C)C)c2c1 | 0.440 |
| C=Cc1cccc2ccc(C(C)C)cc12 | 0.458 |
| CCc1ccc2cccc(C3CC3)c2c1 | 0.790 |

C8H15BO2 (±0.009 eV):

| isomer | enthalpy above the lowest of these (eV) |
| --- | --- |
| CC(C)(C)/C=C/C=C/B(O)O | 0.000 |
| CC(C)(C)/C=C/C=C\B(O)O | 0.056 |
| CC(C)(C)/C=C\C=C\B(O)O | 0.180 |
| CC(C)(C)/C=C\C=C/B(O)O | 0.278 |